Isomers of C3H6N2O2, computed (isolated molecules, 298.15 K, from a machine-learned potential, ±0.007 eV)

isomer	ΔH relative to the lowest isomer listed (eV)
N[C@H]1N[C@H]1C(=O)O	0.035
N[C@H]1N[C@@H]1C(=O)O	0.000